# Acidities (calculated, gas phase, 298.15 K, from a machine-learned potential, ±2 kJ/mol)

## Cc1cccc(C(=O)OCS)c1

ion formed	atom	deprotonation enthalpy (kJ/mol)
Cc1cccc(C(=O)OC[S-])c1	S	1440

## CC(C)CNC(=O)OCCO

ion formed	atom	deprotonation enthalpy (kJ/mol)
CC(C)C[N-]C(=O)OCCO	N	1467
CC(C)CNC(=O)OCC[O-]	O	1562

## O=C(NO)N[N+](=O)[O-]

ion formed	atom	deprotonation enthalpy (kJ/mol)
O=C([N-][N+](=O)[O-])NO	N	1339
O=C([N-]O)N[N+](=O)[O-]	N	1382
O=C(N[O-])N[N+](=O)[O-]	O	1413

## CSc1cccc(OCOC(C)=O)c1

ion formed	atom	deprotonation enthalpy (kJ/mol)
[CH2-]C(=O)OCOc1cccc(SC)c1	C	1489

## NC(=O)CCCF

ion formed	atom	deprotonation enthalpy (kJ/mol)
[NH-]C(=O)CCCF	N	1493
NC(=O)[CH-]CCF	C	1544

## C#CC(=C=O)Cc1ccc([N+](=O)[O-])cc1

ion formed	atom	deprotonation enthalpy (kJ/mol)
[C-]#CC(=C=O)Cc1ccc([N+](=O)[O-])cc1	C	1515

## N#Cc1cc(C#N)[nH]n1

ion formed	atom	deprotonation enthalpy (kJ/mol)
N#Cc1cc(C#N)[n-]n1	N	1322

## C#CCNC(=O)C(CC1CC1)C1CC1

ion formed	atom	deprotonation enthalpy (kJ/mol)
C#CC[N-]C(=O)C(CC1CC1)C1CC1	N	1470
[C-]#CCNC(=O)C(CC1CC1)C1CC1	C	1542
C#CCNC(=O)[C-](CC1CC1)C1CC1	C	1547